**Interaction energies (computed, gas phase, molecules kept rigid in the shapes that they have in contact, zero with the same shapes far apart, ±0.1 kcal/mol)**

C[C@@H](O)CC#N and acetaldehyde, CC=O, C···C

{"distance_angstrom": 2.90, "energy_kcal_per_mol": -3.1}
{"distance_angstrom": 3.10, "energy_kcal_per_mol": -5.5}
{"distance_angstrom": 3.30, "energy_kcal_per_mol": -6.1}
{"distance_angstrom": 3.50, "energy_kcal_per_mol": -5.8}
{"distance_angstrom": 3.70, "energy_kcal_per_mol": -5.1}
{"distance_angstrom": 4.00, "energy_kcal_per_mol": -4.1}
{"distance_angstrom": 4.30, "energy_kcal_per_mol": -3.2}
{"distance_angstrom": 4.80, "energy_kcal_per_mol": -2.2}
{"distance_angstrom": 5.30, "energy_kcal_per_mol": -1.5}
{"distance_angstrom": 6.30, "energy_kcal_per_mol": -0.8}
{"distance_angstrom": 7.30, "energy_kcal_per_mol": -0.5}
{"distance_angstrom": 9.30, "energy_kcal_per_mol": -0.2}

methanol, CO and chloromethane, CCl, H···Cl

{"distance_angstrom": 2.17, "energy_kcal_per_mol": -1.5}
{"distance_angstrom": 2.37, "energy_kcal_per_mol": -3.6}
{"distance_angstrom": 2.57, "energy_kcal_per_mol": -4.0}
{"distance_angstrom": 2.77, "energy_kcal_per_mol": -3.8}
{"distance_angstrom": 2.97, "energy_kcal_per_mol": -3.3}
{"distance_angstrom": 3.27, "energy_kcal_per_mol": -2.5}
{"distance_angstrom": 3.57, "energy_kcal_per_mol": -1.8}
{"distance_angstrom": 4.07, "energy_kcal_per_mol": -1.1}
{"distance_angstrom": 4.57, "energy_kcal_per_mol": -0.6}
{"distance_angstrom": 5.57, "energy_kcal_per_mol": -0.3}
{"distance_angstrom": 6.57, "energy_kcal_per_mol": -0.1}
{"distance_angstrom": 8.57, "energy_kcal_per_mol": -0.1}

acetylene, C#C and hydroxylamine, NO, C···N

{"distance_angstrom": 2.76, "energy_kcal_per_mol": -1.4}
{"distance_angstrom": 2.96, "energy_kcal_per_mol": -3.6}
{"distance_angstrom": 3.16, "energy_kcal_per_mol": -4.1}
{"distance_angstrom": 3.36, "energy_kcal_per_mol": -3.9}
{"distance_angstrom": 3.56, "energy_kcal_per_mol": -3.3}
{"distance_angstrom": 3.86, "energy_kcal_per_mol": -2.4}
{"distance_angstrom": 4.16, "energy_kcal_per_mol": -1.7}
{"distance_angstrom": 4.66, "energy_kcal_per_mol": -0.9}
{"distance_angstrom": 5.16, "energy_kcal_per_mol": -0.5}
{"distance_angstrom": 6.16, "energy_kcal_per_mol": -0.2}
{"distance_angstrom": 7.16, "energy_kcal_per_mol": -0.1}
{"distance_angstrom": 9.16, "energy_kcal_per_mol": 0.0}